Computed bonds broken and formed (isolated molecules, 298.15 K, bond dissociation enthalpies in kJ/mol, from a machine-learned potential, ±1.9 kJ/mol):

COCO[N+](=O)[O-] + F (hydrogen fluoride) → CF (fluoromethane) + O=[N+]([O-])OCO; broken C-O in COCO[N+](=O)[O-] 352.6, F-H in F (hydrogen fluoride) 570.3; formed C-F in CF (fluoromethane) 461.5, O-H in O=[N+]([O-])OCO 449.6; ΔH 922.9 - 911.1 = 11.8 kJ/mol